Heats of reaction, calculated (isolated molecules, 298.15 K, machine-learned potential, ±3 kJ/mol)

| reaction | type | heat of reaction (kJ/mol) | Gibbs energy of reaction (kJ/mol) |
| --- | --- | --- | --- |
| COCc1ccnnn1 + ClCl → COC(Cl)c1ccnnn1 + Cl | chlorination of a saturated carbon | -130 | -127 |
| COCc1ccnnn1 + O[N+](=O)[O-] → COCc1nnncc1[N+](=O)[O-] + O | nitration of the aromatic ring with nitric acid | -87 | -81 |
| COCc1ccnnn1 + ClCl → ClCOCc1ccnnn1 + Cl | chlorination of a saturated carbon | -130 | -126 |
| COCc1ccnnn1 + ClCl → COCc1cc(Cl)nnn1 + Cl | chlorination of the aromatic ring | -122 | -120 |
| COCc1ccnnn1 + O[N+](=O)[O-] → COCc1cc([N+](=O)[O-])nnn1 + O | nitration of the aromatic ring with nitric acid | -99 | -94 |
| COCc1ccnnn1 + ClCl → COCc1nnncc1Cl + Cl | chlorination of the aromatic ring | -106 | -103 |
| COCc1ccnnn1 + C → COC + Cc1ccnnn1 | exchange of groups with methane | 19 | 11 |